**Tautomeric equilibria, computed (isolated molecules, 298.15 K, ±0.5 kcal/mol)**

tautomer A,tautomer B,ΔH (A to B) (kcal/mol),ΔG (A to B) (kcal/mol),B at equilibrium (%)
CS(=O)(=O)C1CC(Cl)CCC1=O,CS(=O)(=O)C1=C(O)CCC(Cl)C1,1.4,1.9,4
CS(=O)(=O)C1CC(Cl)CCC1=O,CS(=O)(=O)C1CC(Cl)CC=C1O,7.2,7.4,<1
CS(=O)(=O)C1CC(N)CCC1=O,CS(=O)(=O)C1=C(O)CCC(N)C1,2.4,2.7,1
CS(=O)(=O)C1CC(N)CCC1=O,CS(=O)(=O)C1CC(N)CC=C1O,8.0,8.3,<1
CS(=O)(=O)C1CC(S)CCC1=O,CS(=O)(=O)C1CC(S)CC=C1O,7.4,7.5,<1
CS(=O)(=O)C1CC(S)CCC1=O,CS(=O)(=O)C1=C(O)CCC(S)C1,2.1,2.7,1
CS(=O)(=O)C1CC(c2ccccc2)CCC1=O,CS(=O)(=O)C1CC(c2ccccc2)CC=C1O,7.4,7.5,<1
CS(=O)(=O)C1CC(c2ccccc2)CCC1=O,CS(=O)(=O)C1=C(O)CCC(c2ccccc2)C1,2.5,2.8,<1